**Calculated electron affinities of radicals (gas phase, 298.15 K, ±0.02 eV)**

{"radical": "[O]OC(=O)CC(O)CF", "anion": "O=C(CC(O)CF)O[O-]", "electron_affinity_ev": 2.717}
{"radical": "O=C([CH]C(O)CF)OO", "anion": "O=C([CH-]C(O)CF)OO", "electron_affinity_ev": 2.730}
{"radical": "NCCC([O])C[N+](=O)[O-]", "anion": "NCCC([O-])C[N+](=O)[O-]", "electron_affinity_ev": 2.886}
{"radical": "[O]C(CF)CC(=O)OO", "anion": "O=C(CC([O-])CF)OO", "electron_affinity_ev": 2.898}